Effects of one substituent (calculated, gas phase, 298.15 K, ±0.5 kcal/mol)

Bond dissociation enthalpy

{"substituent": "isopropyl", "molecule": "CC(C)c1ccc(OC(F)(F)F)cc1", "product": "CC(C)c1[c]cc(OC(F)(F)F)cc1 + [H]", "bond_dissociation_enthalpy_kcal_per_mol": 112.4}
{"substituent": "cyclobutyl", "molecule": "FC(F)(F)Oc1ccc(C2CCC2)cc1", "product": "FC(F)(F)Oc1c[c]c(C2CCC2)cc1 + [H]", "bond_dissociation_enthalpy_kcal_per_mol": 112.5}
{"substituent": "H", "molecule": "FC(F)(F)Oc1ccccc1", "product": "FC(F)(F)Oc1c[c]ccc1 + [H]", "bond_dissociation_enthalpy_kcal_per_mol": 113.1}
{"substituent": "phenoxy", "molecule": "FC(F)(F)Oc1ccc(Oc2ccccc2)cc1", "product": "FC(F)(F)Oc1c[c]c(Oc2ccccc2)cc1 + [H]", "bond_dissociation_enthalpy_kcal_per_mol": 114.0}
{"substituent": "ethynyl", "molecule": "C#Cc1ccc(OC(F)(F)F)cc1", "product": "C#Cc1[c]cc(OC(F)(F)F)cc1 + [H]", "bond_dissociation_enthalpy_kcal_per_mol": 114.3}

{"substituent": "4-(trifluoromethyl)phenyl", "molecule": "NCCC(CO)c1ccc(C(F)(F)F)cc1", "product": "NCC[CH]c1ccc(C(F)(F)F)cc1 + [CH2]O", "bond_dissociation_enthalpy_kcal_per_mol": 76.5}
{"substituent": "silyl", "molecule": "NCCC([SiH3])CO", "product": "NCC[CH][SiH3] + [CH2]O", "bond_dissociation_enthalpy_kcal_per_mol": 82.2}
{"substituent": "phenoxy", "molecule": "NCCC(CO)Oc1ccccc1", "product": "NCC[CH]Oc1ccccc1 + [CH2]O", "bond_dissociation_enthalpy_kcal_per_mol": 86.3}
{"substituent": "2-oxopropyl", "molecule": "CC(=O)CC(CO)CCN", "product": "CC(=O)C[CH]CCN + [CH2]O", "bond_dissociation_enthalpy_kcal_per_mol": 87.4}
{"substituent": "H", "molecule": "NCCCCO", "product": "[CH2]CCN + [CH2]O", "bond_dissociation_enthalpy_kcal_per_mol": 89.4}

Deprotonation enthalpy

{"substituent": "nitro", "molecule": "COOCC(=O)NC[N+](=O)[O-]", "product": "COOCC(=O)[N-]C[N+](=O)[O-]", "deprotonation_enthalpy_kcal_per_mol": 340.7}
{"substituent": "carbamoyl", "molecule": "COOCC(=O)NCC(N)=O", "product": "COOCC(=O)[N-]CC(N)=O", "deprotonation_enthalpy_kcal_per_mol": 344.3}
{"substituent": "acetamido", "molecule": "COOCC(=O)NCNC(C)=O", "product": "COOCC(=O)[N-]CNC(C)=O", "deprotonation_enthalpy_kcal_per_mol": 350.3}
{"substituent": "methoxy", "molecule": "COCNC(=O)COOC", "product": "COC[N-]C(=O)COOC", "deprotonation_enthalpy_kcal_per_mol": 355.9}
{"substituent": "H", "molecule": "CNC(=O)COOC", "product": "C[N-]C(=O)COOC", "deprotonation_enthalpy_kcal_per_mol": 357.4}